A relaxed molecule: computed positions (Å); atoms in no particular order

C1: at (-0.571, -1.172, 0.199)
H2: at (-1.408, 0.889, -1.175)
C3: at (-0.787, 1.250, -0.357)
C4: at (0.200, -2.453, 0.100)
F5: at (0.780, 2.969, 0.051)
C6: at (-0.698, -2.024, -1.030)
O7: at (2.037, 0.097, 1.547)
H8: at (-1.413, -1.158, 0.878)
C9: at (-0.067, 2.471, -0.859)
H10: at (1.267, -2.377, -0.051)
H11: at (-1.619, -2.565, -1.180)
F12: at (0.658, 2.200, -1.956)
H13: at (-0.225, -1.666, -1.932)
C14: at (0.743, 0.455, 1.457)
O15: at (0.121, 0.912, 2.379)
H16: at (-1.430, 1.550, 0.468)
C17: at (0.164, 0.147, 0.094)
H18: at (-0.116, -3.282, 0.713)
H19: at (2.307, 0.279, 2.457)
F20: at (-0.924, 3.443, -1.184)
H21: at (0.983, 0.034, -0.617)

Bonds of each atom but hydrogen, with their lengths:
C1: C4 1.498, C6 1.501, H8 1.082, C17 1.514
C3: H2 1.089, C9 1.504, H16 1.088, C17 1.525
C4: C1 1.498, C6 1.506, H10 1.080, H18 1.078
F5: C9 1.339
C6: C1 1.501, C4 1.506, H11 1.079, H13 1.080
O7: C14 1.346, H19 0.967
C9: C3 1.504, F5 1.339, F12 1.343, F20 1.336
F12: C9 1.343
C14: O7 1.346, O15 1.202, C17 1.513
O15: C14 1.202
C17: C1 1.514, C3 1.525, C14 1.513, H21 1.090
F20: C9 1.336

Double bond: C14=O15

SMILES: O=C(O)[C@H](CC(F)(F)F)C1CC1

Atoms in the order of the SMILES: O15, C14, O7, C17, C3, C9, F12, F5, F20, C1, C4, C6